**Reaction enthalpies from bond strengths, calculated (gas phase, 298.15 K, bond dissociation enthalpies in kJ/mol, machine-learned potential, ±2 kJ/mol)**

CC(=O)Nc1cc(C=O)n[nH]1 + hydrogen bromide, Br → CC(=O)Nc1cc(Br)n[nH]1 + formaldehyde, C=O; broken C-C in CC(=O)Nc1cc(C=O)n[nH]1 438, Br-H in hydrogen bromide, Br 365; formed C-Br in CC(=O)Nc1cc(Br)n[nH]1 355, C-H in formaldehyde, C=O 368; ΔH 803 - 723 = 80 kJ/mol

CC(=O)Nc1cc(N)n[nH]1 + chloromethane, CCl → methane, C + CC(=O)Nc1[nH]nc(N)c1Cl; broken H-C in CC(=O)Nc1cc(N)n[nH]1 505, C-Cl in chloromethane, CCl 350; formed H-C in methane, C 438, C-Cl in CC(=O)Nc1[nH]nc(N)c1Cl 433; ΔH 855 - 871 = -16 kJ/mol

CC(=O)Nc1cc(O)n[nH]1 + water, O → hydrogen peroxide, OO + CC(=O)Nc1ccn[nH]1; broken O-C in CC(=O)Nc1cc(O)n[nH]1 492, O-H in water, O 496; formed O-O in hydrogen peroxide, OO 210, C-H in CC(=O)Nc1ccn[nH]1 490; ΔH 988 - 700 = 288 kJ/mol

CC(=O)Nc1cc(S)[nH]n1 + hydrogen sulfide, S → methanethiol, CS + O=CNc1cc(S)[nH]n1; broken C-C in CC(=O)Nc1cc(S)[nH]n1 373, S-H in hydrogen sulfide, S 380; formed C-S in methanethiol, CS 311, C-H in O=CNc1cc(S)[nH]n1 397; ΔH 753 - 708 = 45 kJ/mol

CC(=O)Nc1ccn[nH]1 + hydrogen, [H][H] → O=CNc1ccn[nH]1 + methane, C; broken C-C in CC(=O)Nc1ccn[nH]1 381, H-H in hydrogen, [H][H] 435; formed C-H in O=CNc1ccn[nH]1 403, C-H in methane, C 438; ΔH 816 - 841 = -25 kJ/mol